## Conformers, computed (gas phase, atoms numbered as in the SMILES, hydrogens last, ±0.4 kJ/mol)

### CSc1nncn1C(N)N

conformer: shape | relative energy (kJ/mol)
- 1: C1-S2-C3-N4 -1°; C6-N7-C8-N9 31°; N7-C8-N9-H16 -174°; N7-C8-N10-H18 -63° | 0.00
- 2: C1-S2-C3-N4 -13°; C6-N7-C8-N9 108°; N7-C8-N9-H16 -61°; N7-C8-N10-H18 -177° | 3.56
- 3: C1-S2-C3-N4 -1°; C6-N7-C8-N9 -118°; N7-C8-N9-H16 -64°; N7-C8-N10-H18 -76° | 11.21
- 4: C1-S2-C3-N4 2°; C6-N7-C8-N9 121°; N7-C8-N9-H16 -58°; N7-C8-N10-H18 -54° | 11.51
- 5: C1-S2-C3-N4 0°; C6-N7-C8-N9 117°; N7-C8-N9-H16 -50°; N7-C8-N10-H18 51° | 15.05

19
CSc1nncn1C(N)N conformer 1, 0.00 kJ/mol
C -2.354 2.475 0.026
S -0.652 1.921 0.224
C -0.878 0.261 -0.254
N -2.005 -0.307 -0.602
N -1.712 -1.635 -0.881
C -0.434 -1.800 -0.684
N 0.157 -0.627 -0.296
C 1.535 -0.384 0.148
N 2.370 -1.343 -0.530
N 1.753 -0.535 1.557
H -2.352 3.531 0.284
H -2.670 2.334 -1.002
H -3.007 1.920 0.691
H 0.115 -2.714 -0.813
H 1.739 0.661 -0.104
H 3.310 -1.262 -0.170
H 2.388 -1.171 -1.526
H 1.211 0.139 2.080
H 1.486 -1.467 1.850

19
CSc1nncn1C(N)N conformer 2, 3.56 kJ/mol
C 2.104 -0.146 2.388
S 1.528 0.559 0.832
C 0.375 -0.684 0.427
N 0.282 -1.860 1.000
N -0.771 -2.529 0.397
C -1.261 -1.728 -0.505
N -0.581 -0.544 -0.543
C -0.941 0.648 -1.322
N -1.451 1.747 -0.557
N 0.251 1.103 -1.985
H 2.822 0.569 2.782
H 2.582 -1.103 2.211
H 1.277 -0.272 3.080
H -2.089 -1.947 -1.157
H -1.741 0.303 -1.985
H -2.298 1.490 -0.071
H -0.760 2.043 0.122
H 0.052 1.950 -2.499
H 0.619 0.403 -2.614

19
CSc1nncn1C(N)N conformer 3, 11.21 kJ/mol
C -2.546 -1.002 -2.005
S -1.568 0.293 -1.226
C -0.357 -0.719 -0.487
N -0.305 -2.027 -0.545
N 0.838 -2.411 0.139
C 1.416 -1.324 0.567
N 0.702 -0.212 0.210
C 0.963 1.206 0.512
N -0.075 1.825 1.299
N 2.260 1.277 1.131
H -3.349 -0.490 -2.527
H -2.945 -1.671 -1.249
H -1.931 -1.561 -2.702
H 2.343 -1.276 1.106
H 1.006 1.730 -0.443
H -0.957 1.847 0.801
H -0.226 1.303 2.155
H 2.198 0.962 2.093
H 2.534 2.249 1.171

19
CSc1nncn1C(N)N conformer 4, 11.51 kJ/mol
C -2.308 1.073 1.897
S -0.613 0.586 1.534
C -0.818 0.191 -0.152
N -1.930 0.312 -0.835
N -1.662 -0.119 -2.124
C -0.411 -0.479 -2.150
N 0.186 -0.303 -0.935
C 1.581 -0.602 -0.590
N 2.325 0.536 -0.108
N 1.592 -1.720 0.320
H -2.318 1.333 2.952
H -2.981 0.246 1.700
H -2.585 1.928 1.290
H 0.114 -0.867 -3.006
H 2.039 -0.911 -1.529
H 2.332 1.282 -0.792
H 1.923 0.903 0.746
H 1.000 -1.536 1.121
H 2.535 -1.853 0.660

### CSc1nncnc1/C(=N/O)C(N)=O

- 1: C1-S2-C3-N4 10°; N7-C8-C9-N10 149°; C9-N10-O11-H19 -178°; C8-C9-C12-N13 128°; C9-C12-N13-H20 172° | 0.00
- 2: C1-S2-C3-N4 -8°; N7-C8-C9-N10 -119°; C9-N10-O11-H19 179°; C8-C9-C12-N13 -154°; C9-C12-N13-H20 -15°; hydrogen bond N13-H···O11 2.03 Å | 0.65
- 3: C1-S2-C3-N4 -7°; N7-C8-C9-N10 -78°; C9-N10-O11-H19 180°; C8-C9-C12-N13 173°; C9-C12-N13-H20 179°; hydrogen bond N13-H···O11 1.96 Å | 0.66

### CSc1nnco1

conformer: shape; relative energy (kJ/mol)
- 1: C1-S2-C3-N4 -1°; 0.00
- 2: C1-S2-C3-N4 178°; 10.55

11
CSc1nnco1 conformer 1, 0.00 kJ/mol
C 0.687 -0.305 2.069
S -0.711 0.602 1.386
C -0.407 0.262 -0.281
N 0.548 -0.424 -0.816
N 0.311 -0.381 -2.202
C -0.752 0.320 -2.354
O -1.279 0.773 -1.186
H 0.610 -1.358 1.817
H 0.627 -0.169 3.145
H 1.619 0.100 1.689
H -1.253 0.581 -3.267

11
CSc1nnco1 conformer 2, 10.55 kJ/mol
C 0.091 2.061 0.101
S -0.056 0.960 1.521
C -0.068 -0.572 0.712
N -0.124 -1.731 1.278
N -0.113 -2.666 0.229
C -0.051 -1.980 -0.852
O -0.019 -0.636 -0.645
H 1.010 1.870 -0.444
H 0.119 3.062 0.521
H -0.768 1.966 -0.555
H -0.022 -2.333 -1.866

### CSc1nnn(C#C[C@@H]2COC[C@@H](Br)c3[nH]ncc3[C@@H]2B(O)O)n1

conformer: shape | relative energy (kJ/mol)
- 1: C1-S2-C3-N4 -1°; C19-C20-B21-O22 41°; C20-B21-O22-H37 -5°; C20-B21-O23-H38 -177° | 0.00
- 2: C1-S2-C3-N4 1°; C19-C20-B21-O22 41°; C20-B21-O22-H37 -4°; C20-B21-O23-H38 -177° | 0.48
- 3: C1-S2-C3-N4 1°; C19-C20-B21-O22 42°; C20-B21-O22-H37 -5°; C20-B21-O23-H38 -177° | 0.51
- 4: C1-S2-C3-N4 1°; C19-C20-B21-O22 78°; C20-B21-O22-H37 1°; C20-B21-O23-H38 1°; hydrogen bond O23-H···O11 1.91 Å | 0.56
- 5: C1-S2-C3-N4 0°; C19-C20-B21-O22 96°; C20-B21-O22-H37 -177°; C20-B21-O23-H38 -178° | 10.88

### CSc1nnn(C#C[C@@H]2COC[C@H](Br)c3[nH]ncc3[C@@H]2B(O)O)n1

- 1: C1-S2-C3-N4 3°; C19-C20-B21-O22 26°; C20-B21-O22-H37 -5°; C20-B21-O23-H38 -178° | 0.00
- 2: C1-S2-C3-N4 -2°; C19-C20-B21-O22 19°; C20-B21-O22-H37 -5°; C20-B21-O23-H38 -176° | 0.16
- 3: C1-S2-C3-N4 4°; C19-C20-B21-O22 125°; C20-B21-O22-H37 2°; C20-B21-O23-H38 -2°; hydrogen bond O23-H···O11 1.97 Å | 10.26
- 4: C1-S2-C3-N4 0°; C19-C20-B21-O22 43°; C20-B21-O22-H37 -9°; C20-B21-O23-H38 -177° | 18.10
- 5: C1-S2-C3-N4 1°; C19-C20-B21-O22 21°; C20-B21-O22-H37 177°; C20-B21-O23-H38 -179° | 18.43

### CSc1nnn(C#N)c1O[C@@H]1CCN(C)CO1

- 1: C1-S2-C3-N4 75°; N6-C9-O10-C11 -167°; C9-O10-C11-C12 -176°; O10 on C11 equatorial; C15 on N14 axial | 0.00
- 2: C1-S2-C3-N4 -66°; N6-C9-O10-C11 -102°; C9-O10-C11-C12 178°; O10 on C11 equatorial; C15 on N14 axial | 4.33
- 3: C1-S2-C3-N4 53°; N6-C9-O10-C11 -101°; C9-O10-C11-C12 -175° | 10.04
- 4: C1-S2-C3-N4 16°; N6-C9-O10-C11 -93°; C9-O10-C11-C12 -175° | 10.36
- 5: C1-S2-C3-N4 8°; N6-C9-O10-C11 -94°; C9-O10-C11-C12 -174° | 10.51